Bond dissociation enthalpy by substituent, calculated (isolated molecules, 298.15 K, ±0.5 kcal/mol)

substituent	molecule	product	bond dissociation enthalpy (kcal/mol)
4-aminophenyl	NCC(=O)SCc1ccc(N)cc1	NCC(=O)S[CH]c1ccc(N)cc1 + [H]	84.7
dihydroxyboryl	NCC(=O)SCB(O)O	NCC(=O)S[CH]B(O)O + [H]	90.3
cyclopropyl	NCC(=O)SCC1CC1	NCC(=O)S[CH]C1CC1 + [H]	93.7
methylsulfinyl	CS(=O)CSC(=O)CN	CS(=O)[CH]SC(=O)CN + [H]	94.6
methoxy	COCSC(=O)CN	CO[CH]SC(=O)CN + [H]	95.0
H	CSC(=O)CN	[CH2]SC(=O)CN + [H]	95.7

substituent	molecule	product	bond dissociation enthalpy (kcal/mol)
carboxy	CCc1cccc(C(=O)O)c1	CCc1[c]ccc(C(=O)O)c1 + [H]	112.6
acetyl	CCc1cccc(C(C)=O)c1	CCc1[c]ccc(C(C)=O)c1 + [H]	112.6
hydroxymethyl	CCc1cccc(CO)c1	CCc1[c]ccc(CO)c1 + [H]	112.7
isopropyl	CCc1cccc(C(C)C)c1	CCc1[c]ccc(C(C)C)c1 + [H]	112.7
aminomethyl	CCc1cccc(CN)c1	CCc1[c]ccc(CN)c1 + [H]	112.8
methyl	CCc1cccc(C)c1	CCc1[c]ccc(C)c1 + [H]	112.8
phenyl	CCc1cccc(-c2ccccc2)c1	CCc1[c]ccc(-c2ccccc2)c1 + [H]	112.8
ethynyl	C#Cc1cccc(CC)c1	C#Cc1cc[c]c(CC)c1 + [H]	112.8
trifluoromethyl	CCc1cccc(C(F)(F)F)c1	CCc1[c]ccc(C(F)(F)F)c1 + [H]	112.9
cyclopropyl	CCc1cccc(C2CC2)c1	CCc1[c]ccc(C2CC2)c1 + [H]	112.9
cyano	CCc1cccc(C#N)c1	CCc1[c]ccc(C#N)c1 + [H]	112.9
nitro	CCc1cccc([N+](=O)[O-])c1	CCc1[c]ccc([N+](=O)[O-])c1 + [H]	113.2
bromo	CCc1cccc(Br)c1	CCc1[c]ccc(Br)c1 + [H]	113.2
acetoxy	CCc1cccc(OC(C)=O)c1	CCc1[c]ccc(OC(C)=O)c1 + [H]	113.2
mercapto	CCc1cccc(S)c1	CCc1[c]ccc(S)c1 + [H]	113.2
methylthio	CCc1cccc(SC)c1	CCc1[c]ccc(SC)c1 + [H]	113.2
fluoro	CCc1cccc(F)c1	CCc1[c]ccc(F)c1 + [H]	113.5
methoxy	CCc1cccc(OC)c1	CCc1[c]ccc(OC)c1 + [H]	113.5
amino	CCc1cccc(N)c1	CCc1[c]ccc(N)c1 + [H]	113.5
dimethylamino	CCc1cccc(N(C)C)c1	CCc1[c]ccc(N(C)C)c1 + [H]	113.6